## Conformers, computed (gas phase, atoms numbered as in the SMILES, hydrogens last, machine-learned potential, ±0.1 kcal/mol)

### CN[C@@]12[C@@H](C(=O)O)CC[C@]1(S(N)(=O)=O)[C@@]2(/N=N/c1cccs1)OC

conformer: shape | ΔE (kcal/mol)
- 1: C1-N2-C3-C4 68°; C3-C4-C5-O6 20°; C4-C5-O7-H30 -176°; C9-C10-S11-N12 174°; C10-S11-N12-H35 -39°; hydrogen bond N2-H···O6 2.11 Å; hydrogen bond N12-H···N2 2.05 Å | 0.00
- 2: C1-N2-C3-C4 -69°; C3-C4-C5-O6 108°; C4-C5-O7-H30 179°; C9-C10-S11-N12 -89°; C10-S11-N12-H35 150° | 0.21
- 3: C1-N2-C3-C4 70°; C3-C4-C5-O6 15°; C4-C5-O7-H30 -177°; C9-C10-S11-N12 171°; C10-S11-N12-H35 81°; hydrogen bond N2-H···O6 2.11 Å; hydrogen bond N12-H···N2 2.05 Å | 1.27
- 4: C1-N2-C3-C4 68°; C3-C4-C5-O6 -111°; C4-C5-O7-H30 -179°; C9-C10-S11-N12 175°; C10-S11-N12-H35 -41°; hydrogen bond N12-H···N2 2.08 Å | 1.55
- 5: C1-N2-C3-C4 77°; C3-C4-C5-O6 29°; C4-C5-O7-H30 -176°; C9-C10-S11-N12 99°; C10-S11-N12-H35 -57°; hydrogen bond N2-H···O6 2.25 Å | 3.80

### CN[C@@]12[C@@H](C)C[C@H]1[C@@H](S)[C@H](NN)C[C@H](O)[C@@H]2C(C)=O

- 1: C1-N2-C3-C4 88°; C7-C8-S9-H32 47°; C8-C10-N11-N12 163°; C10-N11-N12-H35 -87°; C13-C14-O15-H40 45° | 0.00
- 2: C1-N2-C3-C4 94°; C7-C8-S9-H32 178°; C8-C10-N11-N12 171°; C10-N11-N12-H35 -147°; C13-C14-O15-H40 53° | 1.37
- 3: C1-N2-C3-C4 94°; C7-C8-S9-H32 -63°; C8-C10-N11-N12 159°; C10-N11-N12-H35 88°; C13-C14-O15-H40 48° | 2.22
- 4: C1-N2-C3-C4 84°; C7-C8-S9-H32 -131°; C8-C10-N11-N12 66°; C10-N11-N12-H35 27°; C13-C14-O15-H40 -59° | 5.21
- 5: C1-N2-C3-C4 78°; C7-C8-S9-H32 63°; C8-C10-N11-N12 64°; C10-N11-N12-H35 -159°; C13-C14-O15-H40 -19° | 5.31

### CN[C@@]12[C@@H](C)C[C@H]1[C@H](S)[C@@H](NN)C[C@@H](O)[C@@H]2C(C)=O

- 1: C1-N2-C3-C4 88°; C7-C8-S9-H32 -56°; C8-C10-N11-N12 -63°; C10-N11-N12-H35 -76°; C13-C14-O15-H40 54° | 0.00
- 2: C1-N2-C3-C4 89°; C7-C8-S9-H32 -62°; C8-C10-N11-N12 57°; C10-N11-N12-H35 146°; C13-C14-O15-H40 54° | 0.29
- 3: C1-N2-C3-C4 86°; C7-C8-S9-H32 72°; C8-C10-N11-N12 62°; C10-N11-N12-H35 -90°; C13-C14-O15-H40 -6°; hydrogen bond N2-H···O15 2.20 Å | 0.63
- 4: C1-N2-C3-C4 88°; C7-C8-S9-H32 -61°; C8-C10-N11-N12 -162°; C10-N11-N12-H35 -87°; C13-C14-O15-H40 70° | 1.70
- 5: C1-N2-C3-C4 -173°; C7-C8-S9-H32 -57°; C8-C10-N11-N12 -163°; C10-N11-N12-H35 90°; C13-C14-O15-H40 -65° | 3.02

### CN[C@@]12[C@H](C(C)=O)[C@H](O)C[C@@H](NN)[C@H](S)[C@@H]1C[C@@H]2C

- 1: C1-N2-C3-C4 -77°; C3-C4-C5-C6 63°; C4-C8-O9-H29 66°; C10-C11-N12-N13 -144°; C11-N12-N13-H34 -135°; hydrogen bond O9-H···O7 2.06 Å | 0.00
- 2: C1-N2-C3-C4 82°; C3-C4-C5-C6 137°; C4-C8-O9-H29 74°; C10-C11-N12-N13 61°; C11-N12-N13-H34 84° | 0.27
- 3: C1-N2-C3-C4 -77°; C3-C4-C5-C6 63°; C4-C8-O9-H29 66°; C10-C11-N12-N13 -140°; C11-N12-N13-H34 -90°; hydrogen bond O9-H···O7 2.07 Å | 0.39
- 4: C1-N2-C3-C4 82°; C3-C4-C5-C6 147°; C4-C8-O9-H29 74°; C10-C11-N12-N13 -151°; C11-N12-N13-H34 -95° | 0.81
- 5: C1-N2-C3-C4 79°; C3-C4-C5-C6 130°; C4-C8-O9-H29 -177°; C10-C11-N12-N13 -70°; C11-N12-N13-H34 85° | 1.20

### CN[C@@]12[C@@H](CC[C@@H]3O[C@@H](OC)S[C@@H]31)CC[C@@]2(C)OC

- 1: C1-N2-C3-C4 -174°; O8-C9-O10-C11 -63°; C15-C16-O18-C19 -60°; N2 on C3 axial; C16 on C3 equatorial; C14 on C4 axial; O8 on C7 equatorial; S12 on C13 axial | 0.00
- 2: C1-N2-C3-C4 -52°; O8-C9-O10-C11 53°; C15-C16-O18-C19 -74° | 0.45
- 3: C1-N2-C3-C4 -172°; O8-C9-O10-C11 -172°; C15-C16-O18-C19 -57° | 0.73
- 4: C1-N2-C3-C4 -53°; O8-C9-O10-C11 -70°; C15-C16-O18-C19 -74° | 0.92
- 5: C1-N2-C3-C4 31°; O8-C9-O10-C11 53°; C15-C16-O18-C19 -58° | 2.45

### CN[C@@]12[C@@H](CC[C@H]3O[C@@H](OC)S[C@@H]31)CC[C@]2(C)OC

- 1: C1-N2-C3-C4 -78°; O8-C9-O10-C11 -167°; C15-C16-O18-C19 57°; hydrogen bond N2-H···O18 2.05 Å | 0.00
- 2: C1-N2-C3-C4 -79°; O8-C9-O10-C11 -63°; C15-C16-O18-C19 63°; hydrogen bond N2-H···O18 2.04 Å | 0.19
- 3: C1-N2-C3-C4 -83°; O8-C9-O10-C11 58°; C15-C16-O18-C19 165°; N2 on C3 equatorial; C16 on C3 axial; C14 on C4 equatorial; O8 on C7 equatorial; S12 on C13 equatorial; hydrogen bond N2-H···O18 2.03 Å | 1.50
- 4: C1-N2-C3-C4 -167°; O8-C9-O10-C11 61°; C15-C16-O18-C19 68° | 2.66
- 5: C1-N2-C3-C4 -169°; O8-C9-O10-C11 58°; C15-C16-O18-C19 50°; hydrogen bond N2-H···O18 2.14 Å | 2.84